# Conformers, computed (gas phase, atoms numbered as in the SMILES, hydrogens last, ±0.1 kcal/mol)

## CO[C@@H]1[C@H](C(=O)OCCO)SCN[C@@]1(C)C(F)F

conformer: shape | energy above the lowest (kcal/mol)
1: C1-O2-C3-C4 -76°; C3-C4-C5-O6 -85°; C4-C5-O7-C8 -178°; C5-O7-C8-C9 -178°; O7-C8-C9-O10 64°; O2 on C3 equatorial; C5 on C4 axial; C15 on C14 axial; C16 on C14 equatorial | 0.00
2: C1-O2-C3-C4 -77°; C3-C4-C5-O6 -71°; C4-C5-O7-C8 -180°; C5-O7-C8-C9 -84°; O7-C8-C9-O10 -177°; hydrogen bond N13-H···O6 2.17 Å | 0.32
3: C1-O2-C3-C4 -70°; C3-C4-C5-O6 91°; C4-C5-O7-C8 -176°; C5-O7-C8-C9 163°; O7-C8-C9-O10 -63° | 0.61
4: C1-O2-C3-C4 -67°; C3-C4-C5-O6 -74°; C4-C5-O7-C8 -172°; C5-O7-C8-C9 86°; O7-C8-C9-O10 62°; hydrogen bond N13-H···O6 2.28 Å | 1.59
5: C1-O2-C3-C4 -126°; C3-C4-C5-O6 16°; C4-C5-O7-C8 -178°; C5-O7-C8-C9 -177°; O7-C8-C9-O10 -63° | 2.04

## CO[C@@H]1[C@@H](C(=O)c2c[nH]cc2F)SCC[C@H]1S(N)(=O)=O

1: C1-O2-C3-C4 -113°; C3-C4-C5-O6 33°; C4-C5-C7-C8 -177°; C15-C16-S17-N18 -153°; C16-S17-N18-H34 -75°; O2 on C3 equatorial; C5 on C4 equatorial; S17 on C16 equatorial; hydrogen bond N18-H···O2 2.29 Å | 0.00
2: C1-O2-C3-C4 -77°; C3-C4-C5-O6 27°; C4-C5-C7-C8 180°; C15-C16-S17-N18 -161°; C16-S17-N18-H34 152°; hydrogen bond N18-H···O2 2.26 Å | 1.45
3: C1-O2-C3-C4 -80°; C3-C4-C5-O6 28°; C4-C5-C7-C8 -178°; C15-C16-S17-N18 -157°; C16-S17-N18-H34 158° | 2.41
4: C1-O2-C3-C4 -147°; C3-C4-C5-O6 -2°; C4-C5-C7-C8 -160°; C15-C16-S17-N18 175°; C16-S17-N18-H34 139°; O2 on C3 axial; C5 on C4 axial; S17 on C16 axial; hydrogen bond N18-H···O6 2.07 Å | 3.17
5: C1-O2-C3-C4 -92°; C3-C4-C5-O6 22°; C4-C5-C7-C8 -176°; C15-C16-S17-N18 -70°; C16-S17-N18-H34 -111° | 4.85

## CO[C@@H]1[C@@H](C(C)=O)CC[C@@]2([C@@H](C)CC(=O)O)[C@H](F)C[C@@H](C)[C@@]12Cl

1: C1-O2-C3-C4 -94°; C3-C4-C5-C6 -117°; C9-C10-C11-C12 171°; C10-C11-C13-C14 145°; C11-C13-C14-O15 -14°; O2 on C3 equatorial; C5 on C4 equatorial; C11 on C10 equatorial; C17 on C10 axial; C20 on C22 equatorial; Cl23 on C22 axial | 0.00
2: C1-O2-C3-C4 -94°; C3-C4-C5-C6 -117°; C9-C10-C11-C12 32°; C10-C11-C13-C14 155°; C11-C13-C14-O15 -6°; O2 on C3 equatorial; C5 on C4 equatorial; C11 on C10 equatorial; C17 on C10 axial; C20 on C22 equatorial; Cl23 on C22 axial | 0.43
3: C1-O2-C3-C4 -91°; C3-C4-C5-C6 -126°; C9-C10-C11-C12 -33°; C10-C11-C13-C14 179°; C11-C13-C14-O15 121°; O2 on C3 equatorial; C5 on C4 equatorial; C11 on C10 equatorial; C17 on C10 axial; C20 on C22 equatorial; Cl23 on C22 axial | 0.77
4: C1-O2-C3-C4 -96°; C3-C4-C5-C6 -109°; C9-C10-C11-C12 171°; C10-C11-C13-C14 147°; C11-C13-C14-O15 109°; O2 on C3 equatorial; C5 on C4 equatorial; C11 on C10 equatorial; C17 on C10 axial; C20 on C22 equatorial; Cl23 on C22 axial | 1.00
5: C1-O2-C3-C4 -93°; C3-C4-C5-C6 -115°; C9-C10-C11-C12 48°; C10-C11-C13-C14 -178°; C11-C13-C14-O15 123°; O2 on C3 equatorial; C5 on C4 equatorial; C11 on C10 equatorial; C17 on C10 axial; C20 on C22 equatorial; Cl23 on C22 axial | 1.20

## CO[C@@H]1[C@@H](C(C)=O)CC[C@@]2([C@@H](C)CC(=O)O)[C@H](F)C[C@H](C)[C@@]12Cl

1: C1-O2-C3-C4 -97°; C3-C4-C5-C6 155°; C9-C10-C11-C12 -67°; C10-C11-C13-C14 155°; C11-C13-C14-O15 -10°; O2 on C3 axial; C5 on C4 axial; C11 on C10 axial; C17 on C10 equatorial; C20 on C22 axial; Cl23 on C22 equatorial | 0.00
2: C1-O2-C3-C4 -70°; C3-C4-C5-C6 -149°; C9-C10-C11-C12 48°; C10-C11-C13-C14 158°; C11-C13-C14-O15 -12° | 0.31
3: C1-O2-C3-C4 -99°; C3-C4-C5-C6 -51°; C9-C10-C11-C12 -49°; C10-C11-C13-C14 -62°; C11-C13-C14-O15 100°; O2 on C3 axial; C5 on C4 axial; C11 on C10 axial; C17 on C10 equatorial; C20 on C22 axial; Cl23 on C22 equatorial | 0.82
4: C1-O2-C3-C4 -71°; C3-C4-C5-C6 -149°; C9-C10-C11-C12 46°; C10-C11-C13-C14 168°; C11-C13-C14-O15 129° | 1.41

## CO[C@@H]1[C@@H](C(C)=O)CC[C@@]2([C@H](C)CC(=O)O)[C@@H](F)C[C@@H](C)[C@@]12Cl

1: C1-O2-C3-C4 -95°; C3-C4-C5-C6 -106°; C9-C10-C11-C12 179°; C10-C11-C13-C14 -171°; C11-C13-C14-O15 -120° | 0.00
2: C1-O2-C3-C4 -94°; C3-C4-C5-C6 -114°; C9-C10-C11-C12 175°; C10-C11-C13-C14 68°; C11-C13-C14-O15 69°; O2 on C3 equatorial; C5 on C4 equatorial; C11 on C10 equatorial; C17 on C10 axial; C20 on C22 equatorial; Cl23 on C22 axial | 0.87
3: C1-O2-C3-C4 -80°; C3-C4-C5-C6 -148°; C9-C10-C11-C12 171°; C10-C11-C13-C14 58°; C11-C13-C14-O15 55° | 1.21
4: C1-O2-C3-C4 -85°; C3-C4-C5-C6 -143°; C9-C10-C11-C12 69°; C10-C11-C13-C14 -158°; C11-C13-C14-O15 12° | 1.98
5: C1-O2-C3-C4 -73°; C3-C4-C5-C6 -150°; C9-C10-C11-C12 -47°; C10-C11-C13-C14 -158°; C11-C13-C14-O15 28° | 1.98

## CO[C@@H]1[C@@H]([C@@H](C)C#Cn2ccnc2)c2cncnc2N1[Si](C)(C)C

1: C1-O2-C3-C4 61°; C3-C4-C5-C6 -68°; C19-N20-Si21-C22 -68° | 0.00
2: C1-O2-C3-C4 -82°; C3-C4-C5-C6 -71°; C19-N20-Si21-C22 58° | 0.73
3: C1-O2-C3-C4 -82°; C3-C4-C5-C6 175°; C19-N20-Si21-C22 179° | 1.63
4: C1-O2-C3-C4 59°; C3-C4-C5-C6 176°; C19-N20-Si21-C22 173° | 1.96
5: C1-O2-C3-C4 -80°; C3-C4-C5-C6 59°; C19-N20-Si21-C22 60° | 2.14